**Spiral of single atoms of K, K28, calculated**

Start (Å):
K -2.93 -0.09 0.02
K -2.34 -3.02 -0.06
K 0.26 -4.39 -0.09
K 3.09 -3.69 -0.01
K 5.21 -1.74 0.17
K 5.80 1.04 -0.01
K 5.03 4.01 -0.01
K 2.81 6.04 0.05
K 0.13 6.96 -0.03
K -2.73 6.90 -0.01
K -5.36 5.59 -0.01
K -7.47 3.42 -0.06
K -8.46 0.61 0.05
K -8.51 -2.32 -0.12
K -7.64 -5.14 0.03
K -5.78 -7.44 0.05
K -3.38 -9.01 0.01
K -0.42 -9.87 0.02
K 2.52 -9.98 0.05
K 5.36 -9.07 0.05
K 7.69 -7.19 -0.06
K 9.72 -5.12 0.05
K 10.98 -2.45 -0.08
K 11.30 0.55 -0.10
K 11.10 3.35 -0.00
K 10.01 6.26 -0.02
K 8.49 8.59 -0.01
K 6.44 10.82 -0.01

Relaxed: K28
Energy released: 520 kcal/mol, ±2%

Heated to 2200 K, 1.5 ps at each temperature: K25, K2 and K

* * *

**Star of single atoms of S, S21**

Start (Å):
S -0.04 6.61 -0.01
S -0.72 4.83 0.04
S -1.23 3.12 0.03
S -1.82 1.22 0.03
S -2.41 -0.58 0.03
S -3.10 -2.41 -0.00
S -3.58 -4.43 0.02
S -1.84 -3.84 0.07
S -0.18 -2.71 0.01
S 1.33 -1.55 -0.00
S 2.97 -0.30 0.09
S 4.54 0.64 0.06
S 6.03 1.76 0.00
S 2.80 2.13 -0.05
S 1.00 2.15 0.04
S -2.97 2.14 -0.03
S -4.79 2.07 -0.00
S -4.53 0.61 0.04
S 1.76 -3.88 0.03
S 3.28 -4.97 0.07
S 3.02 -2.42 -0.07

Relaxed: S10, S8 and S3
Energy released: 1050 kcal/mol, ±2%

Heated to 2200 K, 1.5 ps at each temperature: S8, S4, S3 and 3 S2